# Conformers of CS[C@H]1S[C@]2(O)C[C@@H](C(=O)Oc3ccncn3)[C@H]2c2cnncc21, computed (isolated molecules, atoms numbered as in the SMILES, hydrogens last, ±0.1 kcal/mol)

conformer: shape | ΔE (kcal/mol)
- 1: C1-S2-C3-S4 55°; S4-C5-O6-H29 36°; C7-C8-C9-O10 -44°; C8-C9-O11-C12 -175°; C9-O11-C12-C13 48° | 0.00
- 2: C1-S2-C3-S4 54°; S4-C5-O6-H29 36°; C7-C8-C9-O10 -43°; C8-C9-O11-C12 -173°; C9-O11-C12-C13 49° | 0.00
- 3: C1-S2-C3-S4 54°; S4-C5-O6-H29 36°; C7-C8-C9-O10 144°; C8-C9-O11-C12 174°; C9-O11-C12-C13 -47° | 0.11
- 4: C1-S2-C3-S4 -69°; S4-C5-O6-H29 -172°; C7-C8-C9-O10 20°; C8-C9-O11-C12 179°; C9-O11-C12-C13 92°; hydrogen bond O6-H···O10 1.87 Å | 0.43